Bond strengths, computed (isolated molecules, 298.15 K, ±0.6 kcal/mol)

**CC(C)c1cc(CN)nc(S(C)(=O)=O)c1**

bond: radicals formed | bond dissociation enthalpy (kcal/mol)
- C-H: CC(C)c1[c]c(S(C)(=O)=O)nc(CN)c1 + [H] | 115.5
- C-H: CC(C)c1[c]c(CN)nc(S(C)(=O)=O)c1 + [H] | 113.0
- C-H: [CH2]S(=O)(=O)c1cc(C(C)C)cc(CN)n1 + [H] | 104.7
- C-H: [CH2]C(C)c1cc(CN)nc(S(C)(=O)=O)c1 + [H] | 102.0
- C-C: C[CH]C + CS(=O)(=O)c1c[c]cc(CN)n1 | 101.9
- N-H: CC(C)c1cc(C[NH])nc(S(C)(=O)=O)c1 + [H] | 100.6
- C-C: CC(C)c1c[c]nc(S(C)(=O)=O)c1 + [CH2]N | 93.7
- C-H: C[C](C)c1cc(CN)nc(S(C)(=O)=O)c1 + [H] | 86.4
- C-S: CC(C)c1c[c]nc(CN)c1 + C[S](=O)=O | 77.2
- C-C: [CH3] + C[CH]c1cc(CN)nc(S(C)(=O)=O)c1 | 77.1
- C-H: CC(C)c1cc([CH]N)nc(S(C)(=O)=O)c1 + [H] | 76.6
- C-N: [CH2]c1cc(C(C)C)cc(S(C)(=O)=O)n1 + [NH2] | 75.2
- C-S: CC(C)c1cc(CN)nc([S](=O)=O)c1 + [CH3] | 72.7

**O=C(Cc1ccccc1)OCCO**

- C-H: O=C(Cc1[c]cccc1)OCCO + [H] | 113.2
- C-H: O=C(Cc1cc[c]cc1)OCCO + [H] | 113.1
- C-H: O=C(Cc1c[c]ccc1)OCCO + [H] | 112.8
- O-H: [O]CCOC(=O)Cc1ccccc1 + [H] | 107.5
- C-O: O=[C]Cc1ccccc1 + [O]CCO | 100.7
- C-H: O=C(Cc1ccccc1)O[CH]CO + [H] | 99.8
- C-C: [CH2]C(=O)OCCO + [c]1ccccc1 | 99.2
- C-O: [CH2]COC(=O)Cc1ccccc1 + [OH] | 96.6
- C-H: O=C(Cc1ccccc1)OC[CH]O + [H] | 92.2
- C-O: [O]C(=O)Cc1ccccc1 + [CH2]CO | 91.2
- C-C: [CH2]OC(=O)Cc1ccccc1 + [CH2]O | 88.3
- C-H: O=C([CH]c1ccccc1)OCCO + [H] | 85.2
- C-C: O=[C]OCCO + [CH2]c1ccccc1 | 81.7

**CC(=O)OC(CO)CO**

- O-H: CC(=O)OC(C[O])CO + [H] | 106.3
- C-H: CC(=O)O[C](CO)CO + [H] | 100.2
- C-H: [CH2]C(=O)OC(CO)CO + [H] | 99.7
- C-O: C[C]=O + [O]C(CO)CO | 99.6
- C-O: [CH2]C(CO)OC(C)=O + [OH] | 95.4
- C-C: [CH3] + O=[C]OC(CO)CO | 94.8
- C-H: CC(=O)OC([CH]O)CO + [H] | 91.5
- C-O: CC([O])=O + OC[CH]CO | 91.0
- C-C: CC(=O)O[CH]CO + [CH2]O | 87.6